Effects of one substituent, calculated (isolated molecules, 298.15 K, from a machine-learned potential, ±0.5 kcal/mol)

**Bond dissociation enthalpy**

substituent,molecule,product,bond dissociation enthalpy (kcal/mol)
isopropyl,CC(C)CNCF,CC(C)C[NH] + [CH2]F,91.6
carboxy,O=C(O)CNCF,[NH]CC(=O)O + [CH2]F,91.7
methylthio,CSCNCF,CSC[NH] + [CH2]F,91.8
ethynyl,C#CCNCF,C#CC[NH] + [CH2]F,92.2
phenyl,FCNCc1ccccc1,[CH2]F + [NH]Cc1ccccc1,92.4
fluoro,FCNCF,[CH2]F + [NH]CF,92.6
benzyl,FCNCCc1ccccc1,[CH2]F + [NH]CCc1ccccc1,92.9
hydroxy,OCNCF,[NH]CO + [CH2]F,93.9

**Deprotonation enthalpy**

substituent,molecule,product,deprotonation enthalpy (kcal/mol)
methylsulfonyl,CC(CC(=O)O)OC(=O)CS(C)(=O)=O,CC([CH-]C(=O)O)OC(=O)CS(C)(=O)=O,348.6
bromo,CC(CC(=O)O)OC(=O)CBr,CC([CH-]C(=O)O)OC(=O)CBr,353.7
mercapto,CC(CC(=O)O)OC(=O)CS,CC([CH-]C(=O)O)OC(=O)CS,354.2
dimethylamino,CC(CC(=O)O)OC(=O)CN(C)C,CC([CH-]C(=O)O)OC(=O)CN(C)C,356.6
cyclopropyl,CC(CC(=O)O)OC(=O)CC1CC1,CC([CH-]C(=O)O)OC(=O)CC1CC1,357.6
H,CC(=O)OC(C)CC(=O)O,CC(=O)OC(C)[CH-]C(=O)O,358.2